Isomers of C7H14ClO2P (computed, isolated molecules, 298.15 K, machine-learned potential, ±0.5 kcal/mol)

isomer: relative enthalpy (kcal/mol)
CC(=O)OCC[C@@H](Cl)P(C)C: 0.0
COC(=O)CC[C@@H](Cl)P(C)C: 2.1
COC(=O)[C@@H](Cl)CCP(C)C: 6.2
CP(C)[C@@H](O)CC(=O)CCCl: 12.3